## Computed reaction enthalpies from bond strengths (isolated molecules, 298.15 K, bond dissociation enthalpies in kcal/mol, machine-learned potential, ±0.5 kcal/mol)

C=CN1CCN(C2CC2)CC1 + Cl → ClN1CCN(C2CC2)CC1 + C=C; broken N-C in C=CN1CCN(C2CC2)CC1 97.3, Cl-H in Cl 103.0; formed N-Cl in ClN1CCN(C2CC2)CC1 59.4, C-H in C=C 110.5; ΔH 200.3 - 169.9 = 30.4 kcal/mol